**Calculated conformers (gas phase, atoms numbered as in the SMILES, hydrogens last, ±0.004 eV)**

CC#C[C@@H](O)COC:

conformer  shape                                                                                   relative energy (eV)
1          C3-C4-O5-H13 169°; C3-C4-C6-O7 -179°; C4-C6-O7-C8 175°; hydrogen bond O5-H···O7 2.24 Å  0.000
2          C3-C4-O5-H13 70°; C3-C4-C6-O7 -67°; C4-C6-O7-C8 -177°                                   0.025
3          C3-C4-O5-H13 159°; C3-C4-C6-O7 -174°; C4-C6-O7-C8 -82°; hydrogen bond O5-H···O7 2.21 Å  0.045
4          C3-C4-O5-H13 74°; C3-C4-C6-O7 -69°; C4-C6-O7-C8 104°; hydrogen bond O5-H···O7 2.29 Å    0.062
5          C3-C4-O5-H13 -35°; C3-C4-C6-O7 69°; C4-C6-O7-C8 -178°                                   0.080

18
CC#C[C@@H](O)COC conformer 1, 0.000 eV
C -1.805 0.829 3.346
C -1.011 0.242 2.272
C -0.361 -0.259 1.389
C 0.441 -0.825 0.306
O -0.104 -2.075 -0.078
C 0.467 0.120 -0.881
O 1.235 -0.514 -1.881
C 1.245 0.222 -3.084
H -1.222 0.900 4.262
H -2.141 1.828 3.075
H -2.682 0.217 3.547
H 1.470 -0.960 0.656
H 0.352 -2.315 -0.891
H -0.557 0.289 -1.232
H 0.911 1.079 -0.595
H 1.833 -0.340 -3.803
H 0.231 0.356 -3.470
H 1.699 1.206 -2.937

18
CC#C[C@@H](O)COC conformer 2, 0.025 eV
C -0.196 -1.100 3.331
C 0.143 -1.069 1.912
C 0.415 -1.048 0.737
C 0.747 -1.008 -0.694
O -0.091 -1.849 -1.464
C 0.697 0.412 -1.231
O -0.647 0.830 -1.190
C -0.810 2.121 -1.729
H -0.916 -1.890 3.534
H 0.690 -1.285 3.935
H -0.632 -0.153 3.644
H 1.759 -1.389 -0.833
H -0.961 -1.438 -1.454
H 1.061 0.415 -2.265
H 1.329 1.071 -0.626
H -0.481 2.155 -2.772
H -1.867 2.365 -1.677
H -0.241 2.859 -1.157

18
CC#C[C@@H](O)COC conformer 3, 0.045 eV
C 0.723 3.593 -1.142
C 0.453 2.316 -0.488
C 0.227 1.274 0.074
C -0.042 -0.020 0.695
O -0.927 0.142 1.789
C -0.665 -0.968 -0.328
O -1.057 -2.178 0.290
C 0.012 -3.091 0.449
H 1.793 3.794 -1.168
H 0.350 3.591 -2.164
H 0.237 4.404 -0.603
H 0.907 -0.440 1.047
H -1.317 -0.726 1.935
H -1.572 -0.510 -0.719
H 0.033 -1.152 -1.150
H -0.401 -3.986 0.905
H 0.448 -3.347 -0.520
H 0.798 -2.695 1.096

18
CC#C[C@@H](O)COC conformer 4, 0.062 eV
C -2.071 -0.022 -2.348
C -0.807 0.149 -1.637
C 0.236 0.301 -1.049
C 1.503 0.496 -0.328
O 1.727 1.858 -0.015
C 1.569 -0.332 0.951
O 0.648 0.169 1.901
C -0.519 -0.622 2.035
H -1.921 -0.580 -3.270
H -2.790 -0.563 -1.736
H -2.499 0.945 -2.602
H 2.328 0.197 -0.976
H 1.122 2.064 0.705
H 1.385 -1.388 0.739
H 2.566 -0.217 1.375
H -1.159 -0.119 2.754
H -1.048 -0.721 1.087
H -0.268 -1.616 2.415

CC(=O)CC(=O)/N=C/C1CC1:

conformer  shape                                                                        relative energy (eV)
1          C1-C2-C4-C5 176°; C2-C4-C5-O6 105°; C4-C5-N7-C8 119°; N7-C8-C9-C10 143°      0.000
2          C1-C2-C4-C5 75°; C2-C4-C5-O6 -10°; C4-C5-N7-C8 -138°; N7-C8-C9-C10 -144°     0.023
3          C1-C2-C4-C5 -111°; C2-C4-C5-O6 -142°; C4-C5-N7-C8 -139°; N7-C8-C9-C10 -146°  0.039
4          C1-C2-C4-C5 77°; C2-C4-C5-O6 -157°; C4-C5-N7-C8 129°; N7-C8-C9-C10 40°       0.054
5          C1-C2-C4-C5 69°; C2-C4-C5-O6 0°; C4-C5-N7-C8 179°; N7-C8-C9-C10 -147°        0.072

CC(=O)CC(=O)/N=C\C1CC1:

conformer  shape                                                                     relative energy (eV)
1          C1-C2-C4-C5 176°; C2-C4-C5-O6 107°; C4-C5-N7-C8 122°; N7-C8-C9-C10 -146°  0.000
2          C1-C2-C4-C5 88°; C2-C4-C5-O6 -52°; C4-C5-N7-C8 -96°; N7-C8-C9-C10 -148°   0.014
3          C1-C2-C4-C5 -78°; C2-C4-C5-O6 19°; C4-C5-N7-C8 108°; N7-C8-C9-C10 -145°   0.021
4          C1-C2-C4-C5 83°; C2-C4-C5-O6 -28°; C4-C5-N7-C8 -107°; N7-C8-C9-C10 -49°   0.077